Conformers (calculated, isolated molecules, atoms numbered as in the SMILES, hydrogens last, ±0.4 kJ/mol):

**C[Si](C)(C)[C@H](N)CC(F)(F)F**

conformer: shape, energy above the lowest (kJ/mol)
- 1: C1-Si2-C5-N6 -170°; Si2-C5-N6-H22 59°; Si2-C5-C7-C8 -165°; C5-C7-C8-F9 179°, 0.00
- 2: C1-Si2-C5-N6 -69°; Si2-C5-N6-H22 168°; Si2-C5-C7-C8 61°; C5-C7-C8-F9 174°, 5.61
- 3: C1-Si2-C5-N6 -66°; Si2-C5-N6-H22 -59°; Si2-C5-C7-C8 57°; C5-C7-C8-F9 -71°, 9.43
- 4: C1-Si2-C5-N6 -53°; Si2-C5-N6-H22 -53°; Si2-C5-C7-C8 -167°; C5-C7-C8-F9 168°, 13.22

**ONc1ccc(/N=C(\O)c2cccnc2)cc1**

- 1: H18-O1-N2-C3 -123°; O1-N2-C3-C4 24°; C5-C6-N7-C8 67°; N7-C8-O9-H22 -1°; N7-C8-C10-C11 3°, 0.00
- 2: H18-O1-N2-C3 -53°; O1-N2-C3-C4 -28°; C5-C6-N7-C8 64°; N7-C8-O9-H22 -1°; N7-C8-C10-C11 2°, 11.26
- 3: H18-O1-N2-C3 -122°; O1-N2-C3-C4 -156°; C5-C6-N7-C8 -148°; N7-C8-O9-H22 165°; N7-C8-C10-C11 -20°, 19.67
- 4: H18-O1-N2-C3 122°; O1-N2-C3-C4 158°; C5-C6-N7-C8 -144°; N7-C8-O9-H22 164°; N7-C8-C10-C11 -19°, 19.88
- 5: H18-O1-N2-C3 -50°; O1-N2-C3-C4 -29°; C5-C6-N7-C8 38°; N7-C8-O9-H22 165°; N7-C8-C10-C11 -20°, 29.49

**C#CC(=O)CC(=O)P(C)C**

- 1: C2-C3-C5-C6 64°; C3-C5-C6-O7 -87°; C5-C6-P8-C9 -160°, 0.00
- 2: C2-C3-C5-C6 67°; C3-C5-C6-O7 -83°; C5-C6-P8-C9 -161°, 0.02
- 3: C2-C3-C5-C6 66°; C3-C5-C6-O7 -85°; C5-C6-P8-C9 -57°, 0.02
- 4: C2-C3-C5-C6 70°; C3-C5-C6-O7 16°; C5-C6-P8-C9 -52°, 2.28
- 5: C2-C3-C5-C6 69°; C3-C5-C6-O7 18°; C5-C6-P8-C9 64°, 3.85

**COC(=O)[C@H]1[C@H]2CCC[C@H]2O[C@]1(C)SCc1nc[nH]n1**

- 1: C1-O2-C3-O4 -1°; O2-C3-C5-C6 -66°; O11-C12-S14-C15 64°; C12-S14-C15-C16 -53°; S14-C15-C16-N17 -63°, 0.00
- 2: C1-O2-C3-O4 -2°; O2-C3-C5-C6 152°; O11-C12-S14-C15 64°; C12-S14-C15-C16 -54°; S14-C15-C16-N17 -63°, 2.86
- 3: C1-O2-C3-O4 -2°; O2-C3-C5-C6 145°; O11-C12-S14-C15 52°; C12-S14-C15-C16 104°; S14-C15-C16-N17 -85°, 5.29
- 4: C1-O2-C3-O4 -4°; O2-C3-C5-C6 117°; O11-C12-S14-C15 -168°; C12-S14-C15-C16 -72°; S14-C15-C16-N17 -66°, 9.95
- 5: C1-O2-C3-O4 0°; O2-C3-C5-C6 -84°; O11-C12-S14-C15 167°; C12-S14-C15-C16 63°; S14-C15-C16-N17 78°, 10.13